# Enthalpies of isomers of C12H21NOS2 (calculated, gas phase, 298.15 K, ±0.011 eV)

isomer: ΔH relative to the lowest isomer listed (eV)
O[C@H](C1CCSCC1)[C@H]1CN[C@@H]2SCC[C@H]12: 0.000
O[C@H](C1CCSCC1)[C@H]1CN[C@H]2SCC[C@H]12: 0.597
O[C@H](C1CCSCC1)[C@H]1CN[C@@H]2SCC[C@@H]12: 0.655
O[C@H](C1CCSCC1)[C@@H]1CN[C@H]2SCC[C@H]12: 0.683